Tautomeric equilibria (computed, isolated molecules, 298.15 K, ±0.4 to 1 kcal/mol)

| tautomer A | tautomer B | ΔH (A to B) (kcal/mol) | ΔG (A to B) (kcal/mol) | B at equilibrium (%) |
| --- | --- | --- | --- | --- |
| CN(C)c1c[nH]nn1 | CN(C)c1cn[nH]n1 | -4.0 | -4.1 | >99 |
| CN(C)c1cnn[nH]1 | CN(C)c1cn[nH]n1 | -5.9 | -5.9 | >99 |
| CN(C)c1c[nH]c(=NC(O)=NC2CCCCNC2)s1 | CN(C)c1cnc(NC(=O)NC2CCCCNC2)s1 | -22.3 | -22.5 | >99 |
| CN(C)c1cnc(N=C(O)NC2CCCCNC2)s1 | CN(C)c1cnc(NC(=O)NC2CCCCNC2)s1 | -4.5 | -5.1 | >99 |
| CN(C)c1cnc(NC(O)=NC2CCCCNC2)s1 | CN(C)c1cnc(NC(=O)NC2CCCCNC2)s1 | -14.1 | -14.9 | >99 |
| CN(C)c1c[nH]c(=NC(=O)NC2CCCCNC2)s1 | CN(C)c1cnc(NC(=O)NC2CCCCNC2)s1 | -3.5 | -3.6 | >99 |
| CN(C)c1c[nH]c(O)n1 | CN(C)c1cnc(O)[nH]1 | 3.1 | 3.0 | <1 |
| CN(C)c1c[nH]c(=O)[nH]1 | CN(C)c1cnc(O)[nH]1 | 9.5 | 9.7 | <1 |
| CN(C)c1cnc(P(C)C)c(CN=O)c1 | CN(C)c1cnc(P(C)C)c(C=NO)c1 | -17.3 | -17.1 | >99 |
| CN(C)c1cnc2c(c1)CC(=[N+]([O-])O)OC2NCc1ccccc1 | CN(C)c1cnc2c(c1)CC([N+](=O)[O-])OC2NCc1ccccc1 | -11.9 | -10.9 | >99 |
| CN(C)c1cnnc(C(=N)O)c1 | CN(C)c1cnnc(C(N)=O)c1 | -11.6 | -12.1 | >99 |